# Bond strengths of Cc1ccc(CC(CN)CO)cc1, computed (gas phase, 298.15 K, machine-learned potential, ±2 kJ/mol)

| bond | radicals formed | bond dissociation enthalpy (kJ/mol) |
| --- | --- | --- |
| C-C | methyl radical ([CH3]) + NCC(CO)Cc1cc[c]cc1 | 433 |
| C-C | Cc1cc[c]cc1 + [CH2]C(CN)CO | 432 |
| C-C | [CH2]c1ccc(C)cc1 + NC[CH]CO | 327 |
| C-C | Cc1ccc(C[CH]CO)cc1 + [CH2]N | 352 |
| C-N | [CH2]C(CO)Cc1ccc(C)cc1 + amino radical ([NH2]) | 367 |
| C-C | Cc1ccc(C[CH]CN)cc1 + [CH2]O | 370 |
| C-O | [CH2]C(CN)Cc1ccc(C)cc1 + hydroxyl radical ([OH]) | 403 |
| C-H | [CH2]c1ccc(CC(CN)CO)cc1 + hydrogen atom ([H]) | 374 |
| C-H | Cc1[c]cc(CC(CN)CO)cc1 + hydrogen atom ([H]) | 470 |
| C-H | Cc1c[c]c(CC(CN)CO)cc1 + hydrogen atom ([H]) | 468 |
| C-H | Cc1ccc([CH]C(CN)CO)cc1 + hydrogen atom ([H]) | 369 |
| C-H | Cc1ccc(C[C](CN)CO)cc1 + hydrogen atom ([H]) | 407 |
| C-H | Cc1ccc(CC([CH]N)CO)cc1 + hydrogen atom ([H]) | 390 |
| N-H | Cc1ccc(CC(C[NH])CO)cc1 + hydrogen atom ([H]) | 419 |
| C-H | Cc1ccc(CC([CH]O)CN)cc1 + hydrogen atom ([H]) | 389 |
| O-H | Cc1ccc(CC(CN)C[O])cc1 + hydrogen atom ([H]) | 446 |